## Calculated reaction thermochemistry (isolated molecules, 298.15 K, machine-learned potential, ±0.8 kcal/mol)

reaction	type	ΔH (kcal/mol)
O=C(Cc1ccc(Cl)cc1)NO + methane, C -> CCc1ccc(Cl)cc1 + O=CNO	exchange of groups with methane	9.5
O=C(Cc1ccc(Cl)cc1)NO + chlorine, ClCl -> O=C(Cc1ccc(Cl)cc1Cl)NO + hydrogen chloride, Cl	chlorination of the aromatic ring	-28.9
O=C(Cc1ccc(Cl)cc1)NO + nitric acid, O[N+](=O)[O-] -> O=C(Cc1ccc(Cl)c([N+](=O)[O-])c1)NO + water, O	nitration of the aromatic ring with nitric acid	-22.1
O=C(Cc1ccc(Cl)cc1)NO + chlorine, ClCl -> O=C(NO)C(Cl)c1ccc(Cl)cc1 + hydrogen chloride, Cl	chlorination of a saturated carbon	-26.0
O=C(Cc1ccc(Cl)cc1)NO + nitric acid, O[N+](=O)[O-] -> O=C(Cc1ccc(Cl)cc1[N+](=O)[O-])NO + water, O	nitration of the aromatic ring with nitric acid	-27.8
O=C(Cc1ccc(Cl)cc1)NO + chlorine, ClCl -> O=C(Cc1ccc(Cl)c(Cl)c1)NO + hydrogen chloride, Cl	chlorination of the aromatic ring	-26.3
O=C(Cc1ccc(Cl)cc1)NO + water, O -> hydroxylamine, NO + O=C(O)Cc1ccc(Cl)cc1	hydrolysis of the C(=O)-N bond	4.1
O=C(Cc1ccc(Cl)cc1)NO + methane, C -> CC(=O)NO + Cc1ccc(Cl)cc1	exchange of groups with methane	2.2
2-ethynylpyridine, C#Cc1ccccn1 + hydrogen, [H][H] -> 2-vinylpyridine, C=Cc1ccccn1	hydrogenation of the C#C bond to C=C	-44.1
2-ethynylpyridine, C#Cc1ccccn1 + nitric acid, O[N+](=O)[O-] -> C#Cc1cccc([N+](=O)[O-])n1 + water, O	nitration of the aromatic ring with nitric acid	-27.9
2-ethynylpyridine, C#Cc1ccccn1 + chlorine, ClCl -> C#Cc1cc(Cl)ccn1 + hydrogen chloride, Cl	chlorination of the aromatic ring	-28.9
2-ethynylpyridine, C#Cc1ccccn1 + chlorine, ClCl -> C#Cc1cccc(Cl)n1 + hydrogen chloride, Cl	chlorination of the aromatic ring	-30.4
2-ethynylpyridine, C#Cc1ccccn1 + nitric acid, O[N+](=O)[O-] -> C#Cc1cc([N+](=O)[O-])ccn1 + water, O	nitration of the aromatic ring with nitric acid	-27.4
C=CCC=Cc1cccc(Br)c1 + nitric acid, O[N+](=O)[O-] -> C=CCC=Cc1cc(Br)ccc1[N+](=O)[O-] + water, O	nitration of the aromatic ring with nitric acid	-26.3
C=CCC=Cc1cccc(Br)c1 + 1,3-butadiene, C=CC=C -> Brc1cccc(C=CCC2CC=CCC2)c1	Diels-Alder reaction with 1,3-butadiene	-40.3
C=CCC=Cc1cccc(Br)c1 + hydrogen, [H][H] -> CCCC=Cc1cccc(Br)c1	hydrogenation of the C=C bond	-30.4
C=CCC=Cc1cccc(Br)c1 + nitric acid, O[N+](=O)[O-] -> C=CCC=Cc1cc(Br)cc([N+](=O)[O-])c1 + water, O	nitration of the aromatic ring with nitric acid	-29.2
C=CCC=Cc1cccc(Br)c1 + methane, C -> ethylene, C=C + CCC=Cc1cccc(Br)c1	exchange of groups with methane	4.9
C=CCC=Cc1cccc(Br)c1 + hydrogen chloride, Cl -> C=CCC(Cl)Cc1cccc(Br)c1	addition of hydrogen chloride to the C=C bond	-14.1
C=CCC=Cc1cccc(Br)c1 + 1,3-butadiene, C=CC=C -> C=CCC1CC=CCC1c1cccc(Br)c1	Diels-Alder reaction with 1,3-butadiene	-37.8
C=CCC=Cc1cccc(Br)c1 + water, O -> C=CCCC(O)c1cccc(Br)c1	addition of water to the C=C bond	-8.2
CC(=O)NC(N)C(=O)NCF + water, O -> CC(=O)NC(N)C(=O)O + NCF	hydrolysis of the C(=O)-N bond	4.2
CC(=O)NC(N)C(=O)NCF + chlorine, ClCl -> CC(=O)NC(N)(Cl)C(=O)NCF + hydrogen chloride, Cl	chlorination of a saturated carbon	-27.5
CC(=O)NC(N)C(=O)NCF + methane, C -> CC(=O)NC(C)N + O=CNCF	exchange of groups with methane	12.8
CC(=O)NC(N)C(=O)NCF + water, O -> acetic acid, CC(=O)O + NC(N)C(=O)NCF	hydrolysis of the C(=O)-N bond	7.0
CC(=O)NC(N)C(=O)NCF + chlorine, ClCl -> NC(NC(=O)CCl)C(=O)NCF + hydrogen chloride, Cl	chlorination of a saturated carbon	-25.9
CSc1cc2cccc(N(C)C)c2[nH]1 + chlorine, ClCl -> CSc1cc2ccc(Cl)c(N(C)C)c2[nH]1 + hydrogen chloride, Cl	chlorination of the aromatic ring	-27.2
CSc1cc2cccc(N(C)C)c2[nH]1 + nitric acid, O[N+](=O)[O-] -> CSc1cc2ccc([N+](=O)[O-])c(N(C)C)c2[nH]1 + water, O	nitration of the aromatic ring with nitric acid	-27.0
CSc1cc2cccc(N(C)C)c2[nH]1 + chlorine, ClCl -> CN(C)c1cccc2cc(SCCl)[nH]c12 + hydrogen chloride, Cl	chlorination of a saturated carbon	-28.1
CSc1cc2cccc(N(C)C)c2[nH]1 + chlorine, ClCl -> CSc1cc2cccc(N(C)CCl)c2[nH]1 + hydrogen chloride, Cl	chlorination of a saturated carbon	-33.0
CSc1cc2cccc(N(C)C)c2[nH]1 + hydrogen peroxide, OO -> CN(C)c1cccc2cc(S(C)=O)[nH]c12 + water, O	oxidation of the sulfur atom with hydrogen peroxide	-50.1
CSc1cc2cccc(N(C)C)c2[nH]1 + chlorine, ClCl -> CSc1cc2cc(Cl)cc(N(C)C)c2[nH]1 + hydrogen chloride, Cl	chlorination of the aromatic ring	-29.6
CSc1cc2cccc(N(C)C)c2[nH]1 + nitric acid, O[N+](=O)[O-] -> CSc1cc2c([N+](=O)[O-])ccc(N(C)C)c2[nH]1 + water, O	nitration of the aromatic ring with nitric acid	-32.7
COC(C)(C)CCc1ccccc1 + chlorine, ClCl -> COC(C)(C)CCc1ccc(Cl)cc1 + hydrogen chloride, Cl	chlorination of the aromatic ring	-29.5
COC(C)(C)CCc1ccccc1 + methane, C -> CCCc1ccccc1 + COC(C)C	exchange of groups with methane	5.1
COC(C)(C)CCc1ccccc1 + nitric acid, O[N+](=O)[O-] -> COC(C)(C)CCc1cccc([N+](=O)[O-])c1 + water, O	nitration of the aromatic ring with nitric acid	-31.1
COC(C)(C)CCc1ccccc1 + chlorine, ClCl -> COC(C)(C)C(Cl)Cc1ccccc1 + hydrogen chloride, Cl	chlorination of a saturated carbon	-30.3
COC(C)(C)CCc1ccccc1 + chlorine, ClCl -> COC(C)(CCl)CCc1ccccc1 + hydrogen chloride, Cl	chlorination of a saturated carbon	-27.6
COC(C)(C)CCc1ccccc1 + methane, C -> ethylbenzene, CCc1ccccc1 + COC(C)(C)C	exchange of groups with methane	2.8
COC(C)(C)CCc1ccccc1 + nitric acid, O[N+](=O)[O-] -> COC(C)(C)CCc1ccccc1[N+](=O)[O-] + water, O	nitration of the aromatic ring with nitric acid	-28.7
COC(C)(C)CCc1ccccc1 + chlorine, ClCl -> COC(C)(C)CCc1ccccc1Cl + hydrogen chloride, Cl	chlorination of the aromatic ring	-30.4